**Torsional energies (calculated, isolated molecules, the rest relaxed at each angle, atoms numbered as in the SMILES, hydrogens last, machine-learned potential, ±0.1 kcal/mol)**

FC(F)(F)c1ccncn1

F1-C2-C5-C6 angle (degrees)	energy (kcal/mol)
0	0.0
60	0.8
120	0.0
180	0.8
240	0.0
300	0.8

C#CCC=S

C2-C3-C4-S5 angle (degrees)	energy (kcal/mol)
0	0.7
60	2.7
120	0.1
180	0.8
240	0.1
300	2.7

N=CCC1CC1

N1-C2-C3-C4 angle (degrees)	energy (kcal/mol)
0	0.0
60	2.5
120	0.7
180	2.1
240	0.7
300	2.5